## Calculated conformers (gas phase, atoms numbered as in the SMILES, hydrogens last, from a machine-learned potential, ±0.4 kJ/mol)

### C/C=C/[C@H](C=O)C(C)=O

conformer: shape | relative energy (kJ/mol)
1: C2-C3-C4-C5 -105°; C3-C4-C5-O6 141°; C3-C4-C7-C8 -150° | 0.00
2: C2-C3-C4-C5 87°; C3-C4-C5-O6 108°; C3-C4-C7-C8 -92° | 1.64
3: C2-C3-C4-C5 -101°; C3-C4-C5-O6 -122°; C3-C4-C7-C8 -163° | 2.17
4: C2-C3-C4-C5 -129°; C3-C4-C5-O6 6°; C3-C4-C7-C8 -79° | 3.55

### O=S(=O)(Nc1ccccn1)c1cnon1

1: O1-S2-N4-C5 171°; S2-N4-C5-C6 36°; O1-S2-C11-C12 -13° | 0.00
2: O1-S2-N4-C5 -54°; S2-N4-C5-C6 43°; O1-S2-C11-C12 -144° | 0.15
3: O1-S2-N4-C5 -55°; S2-N4-C5-C6 44°; O1-S2-C11-C12 -4° | 0.77
4: O1-S2-N4-C5 -55°; S2-N4-C5-C6 174°; O1-S2-C11-C12 -4° | 6.26

### C#Cc1ccnc2cc(/C=N/O)ccc12

1: C8-C9-C10-N11 180°; C10-N11-O12-H21 -180° | 0.00
2: C8-C9-C10-N11 0°; C10-N11-O12-H21 -180° | 5.72

### C#Cc1ccnc2cc(/C=N\O)ccc12

1: C8-C9-C10-N11 179°; C10-N11-O12-H21 -180° | 0.00
2: C8-C9-C10-N11 1°; C10-N11-O12-H21 -180° | 1.05

### COC(=O)C[C@H](O)[C@H](O)Cl

1: C1-O2-C3-O4 3°; O2-C3-C5-C6 141°; C3-C5-C6-O7 47°; C5-C6-O7-H17 -33°; C5-C6-C8-O9 174°; hydrogen bond O7-H···O4 1.86 Å; hydrogen bond O9-H···O7 2.10 Å | 0.00
2: C1-O2-C3-O4 1°; O2-C3-C5-C6 -147°; C3-C5-C6-O7 57°; C5-C6-O7-H17 -95°; C5-C6-C8-O9 76°; hydrogen bond O7-H···O9 2.24 Å; hydrogen bond O9-H···O4 1.74 Å | 0.36
3: C1-O2-C3-O4 0°; O2-C3-C5-C6 -180°; C3-C5-C6-O7 -171°; C5-C6-O7-H17 -63°; C5-C6-C8-O9 -180°; hydrogen bond O9-H···O7 2.22 Å | 2.74
4: C1-O2-C3-O4 -1°; O2-C3-C5-C6 171°; C3-C5-C6-O7 -156°; C5-C6-O7-H17 -177°; C5-C6-C8-O9 -53°; hydrogen bond O9-H···O4 1.95 Å | 2.93
5: C1-O2-C3-O4 0°; O2-C3-C5-C6 -177°; C3-C5-C6-O7 -174°; C5-C6-O7-H17 -170°; C5-C6-C8-O9 174°; hydrogen bond O7-H···O9 2.20 Å | 10.61

### COC(=O)C[C@H](O)[C@@H](O)Cl

1: C1-O2-C3-O4 0°; O2-C3-C5-C6 -174°; C3-C5-C6-O7 -174°; C5-C6-O7-H17 174°; C5-C6-C8-O9 62°; hydrogen bond O9-H···O7 2.27 Å | 0.00
2: C1-O2-C3-O4 1°; O2-C3-C5-C6 -164°; C3-C5-C6-O7 -63°; C5-C6-O7-H17 59°; C5-C6-C8-O9 -63°; hydrogen bond O7-H···O4 2.05 Å | 5.30
3: C1-O2-C3-O4 -2°; O2-C3-C5-C6 -51°; C3-C5-C6-O7 -60°; C5-C6-O7-H17 171°; C5-C6-C8-O9 64°; hydrogen bond O9-H···O7 2.24 Å | 5.83
4: C1-O2-C3-O4 1°; O2-C3-C5-C6 -163°; C3-C5-C6-O7 -62°; C5-C6-O7-H17 60°; C5-C6-C8-O9 171°; hydrogen bond O7-H···O4 2.01 Å; hydrogen bond O9-H···O7 2.05 Å | 6.23
5: C1-O2-C3-O4 -1°; O2-C3-C5-C6 158°; C3-C5-C6-O7 57°; C5-C6-O7-H17 -49°; C5-C6-C8-O9 171°; hydrogen bond O7-H···O4 1.95 Å; hydrogen bond O9-H···O7 2.07 Å | 6.33